**Bonds broken and formed (computed, isolated molecules, 298.15 K, bond dissociation enthalpies in kJ/mol, machine-learned potential, ±2 kJ/mol)**

CC(C)(C)C1CC(C=O)OC1=O + Br -> O=CBr + CC(C)(C)C1CCOC1=O
Broken: C-C in CC(C)(C)C1CC(C=O)OC1=O 332.8, Br-H in Br 364.7
Formed: C-Br in O=CBr 283.1, C-H in CC(C)(C)C1CCOC1=O 406.1
ΔH = 697.5 - 689.2 = 8.3 kJ/mol

CC(C)(C)C1CC(CN)C(=O)O1 + N -> NCC1CC(N)OC1=O + CC(C)C
Broken: C-C in CC(C)(C)C1CC(CN)C(=O)O1 364.8, N-H in N 448.6
Formed: C-N in NCC1CC(N)OC1=O 385.7, C-H in CC(C)C 404.9
ΔH = 813.4 - 790.6 = 22.8 kJ/mol